## Calculated reaction enthalpies from bond strengths (isolated molecules, 298.15 K, bond dissociation enthalpies in kJ/mol, machine-learned potential, ±2 kJ/mol)

C=Cc1cc(C(N)=O)no1 + Cl -> C=Cc1onc(C(N)=O)c1Cl + [H][H]: ΔH 89.3 kJ/mol
  broken: C-H in C=Cc1cc(C(N)=O)no1 515.2, Cl-H in Cl 431.1
  formed: C-Cl in C=Cc1onc(C(N)=O)c1Cl 421.6, H-H in [H][H] 435.4

CC(C)(C)CCCc1nnco1 + CCl -> CCC(C)(C)C + ClCCc1nnco1: ΔH -0.2 kJ/mol
  broken: C-C in CC(C)(C)CCCc1nnco1 376.3, C-Cl in CCl 349.7
  formed: C-C in CCC(C)(C)C 373.2, C-Cl in ClCCc1nnco1 353.0

O=C=CC=Cc1ccncc1 + Br -> Brc1ccncc1 + C=CC=C=O: ΔH 49.0 kJ/mol
  broken: C-C in O=C=CC=Cc1ccncc1 493.1, Br-H in Br 364.7
  formed: C-Br in Brc1ccncc1 339.1, C-H in C=CC=C=O 469.7

CC(C)(Cl)CO + CCl -> C + CC(Cl)(CO)CCl: ΔH -11.0 kJ/mol
  broken: H-C in CC(C)(Cl)CO 424.3, C-Cl in CCl 349.7
  formed: H-C in C 438.0, C-Cl in CC(Cl)(CO)CCl 347.0